# Calculated conformers (gas phase, atoms numbered as in the SMILES, hydrogens last, ±0.1 kcal/mol)

## O=C(N/C=N/O)O[C@@H](C(=O)Nc1cnns1)c1nnsc1OCCl

conformer	shape	energy above the lowest (kcal/mol)
1	O1-C2-N3-C4 -2°; C2-N3-C4-N5 -179°; C4-N5-O6-H27 -180°; O1-C2-O7-C8 -9°; C2-O7-C8-C9 89°; hydrogen bond N11-H···O1 1.93 Å	0.00
2	O1-C2-N3-C4 -1°; C2-N3-C4-N5 179°; C4-N5-O6-H27 180°; O1-C2-O7-C8 -8°; C2-O7-C8-C9 164°	1.92
3	O1-C2-N3-C4 -1°; C2-N3-C4-N5 -178°; C4-N5-O6-H27 -179°; O1-C2-O7-C8 5°; C2-O7-C8-C9 65°	2.98
4	O1-C2-N3-C4 -179°; C2-N3-C4-N5 178°; C4-N5-O6-H27 180°; O1-C2-O7-C8 -6°; C2-O7-C8-C9 89°; hydrogen bond N11-H···O1 1.96 Å	3.06
5	O1-C2-N3-C4 -4°; C2-N3-C4-N5 -1°; C4-N5-O6-H27 -179°; O1-C2-O7-C8 -8°; C2-O7-C8-C9 88°; hydrogen bond N11-H···O1 1.92 Å	5.19

## O=C(NCBr)[C@@]1(O)SOC[C@]1(OCO)OCBr

conformer	shape	energy above the lowest (kcal/mol)
1	O1-C2-N3-C4 15°; C2-N3-C4-Br5 83°; O1-C2-C6-O7 10°; C2-C6-O7-H21 -3°; C10-C11-O12-C13 -75°; hydrogen bond N3-H···O12 2.22 Å; hydrogen bond O7-H···O1 1.92 Å	0.00
2	O1-C2-N3-C4 7°; C2-N3-C4-Br5 91°; O1-C2-C6-O7 171°; C2-C6-O7-H21 -163°; C10-C11-O12-C13 -7°; hydrogen bond O7-H···O15 2.02 Å	0.10
3	O1-C2-N3-C4 -3°; C2-N3-C4-Br5 -88°; O1-C2-C6-O7 21°; C2-C6-O7-H21 -12°; C10-C11-O12-C13 -161°; hydrogen bond O7-H···O1 1.94 Å; hydrogen bond O14-H···O15 2.21 Å	2.67
4	O1-C2-N3-C4 -6°; C2-N3-C4-Br5 -96°; O1-C2-C6-O7 -36°; C2-C6-O7-H21 29°; C10-C11-O12-C13 -163°; hydrogen bond N3-H···O12 2.06 Å; hydrogen bond O7-H···O1 2.00 Å; hydrogen bond O14-H···O7 2.19 Å	2.71
5	O1-C2-N3-C4 7°; C2-N3-C4-Br5 92°; O1-C2-C6-O7 171°; C2-C6-O7-H21 -166°; C10-C11-O12-C13 74°; hydrogen bond O7-H···O15 1.97 Å; hydrogen bond O14-H···O1 1.87 Å	4.02

## O=C(NCC(=O)[C@@]1(C(=O)O)CCC[C@@H](B(O)O)O1)c1cccnc1

conformer	shape	energy above the lowest (kcal/mol)
1	O1-C2-N3-C4 11°; C2-N3-C4-C5 70°; N3-C4-C5-O6 23°; C4-C5-C7-C8 -53°; C5-C7-C8-O9 -100°; C5 on C7 equatorial; C8 on C7 axial; B15 on C14 equatorial; hydrogen bond O16-H···O18 2.10 Å	0.00
2	O1-C2-N3-C4 -11°; C2-N3-C4-C5 -70°; N3-C4-C5-O6 -12°; C4-C5-C7-C8 118°; C5-C7-C8-O9 -100°; hydrogen bond O17-H···O18 2.23 Å	1.08
3	O1-C2-N3-C4 159°; C2-N3-C4-C5 -62°; N3-C4-C5-O6 -20°; C4-C5-C7-C8 88°; C5-C7-C8-O9 102°; C5 on C7 equatorial; C8 on C7 axial; B15 on C14 equatorial; hydrogen bond O16-H···O18 2.23 Å	2.45
4	O1-C2-N3-C4 -6°; C2-N3-C4-C5 -69°; N3-C4-C5-O6 135°; C4-C5-C7-C8 -37°; C5-C7-C8-O9 72°; hydrogen bond N3-H···O9 2.08 Å; hydrogen bond O10-H···O18 1.83 Å; hydrogen bond O16-H···O6 1.91 Å	3.99
5	O1-C2-N3-C4 2°; C2-N3-C4-C5 79°; N3-C4-C5-O6 -159°; C4-C5-C7-C8 46°; C5-C7-C8-O9 55°; hydrogen bond O10-H···O18 1.97 Å	4.99

## O=C(NCC(=O)N1CCCNC1)c1cc(F)cc(S)c1

conformer	shape	energy above the lowest (kcal/mol)
1	O1-C2-N3-C4 3°; C2-N3-C4-C5 170°; N3-C4-C5-O6 1°; C4-C5-N7-C8 -11°; O1-C2-C13-C14 160°	0.00
2	O1-C2-N3-C4 -3°; C2-N3-C4-C5 -169°; N3-C4-C5-O6 -2°; C4-C5-N7-C8 11°; O1-C2-C13-C14 -162°	0.31
3	O1-C2-N3-C4 -4°; C2-N3-C4-C5 -169°; N3-C4-C5-O6 -1°; C4-C5-N7-C8 177°; O1-C2-C13-C14 19°	0.43
4	O1-C2-N3-C4 10°; C2-N3-C4-C5 71°; N3-C4-C5-O6 45°; C4-C5-N7-C8 174°; O1-C2-C13-C14 -21°; hydrogen bond N11-H···O1 2.21 Å	0.60
5	O1-C2-N3-C4 1°; C2-N3-C4-C5 179°; N3-C4-C5-O6 -5°; C4-C5-N7-C8 168°; O1-C2-C13-C14 -15°	1.14

## O=C(NCC(=O)n1nnnc1O)c1ccc2ccccc2n1

conformer	shape	energy above the lowest (kcal/mol)
1	O1-C2-N3-C4 7°; C2-N3-C4-C5 71°; N3-C4-C5-O6 7°; C4-C5-N7-N8 -2°; N10-C11-O12-H26 -180°; hydrogen bond O12-H···O6 1.89 Å	0.00
2	O1-C2-N3-C4 3°; C2-N3-C4-C5 94°; N3-C4-C5-O6 -123°; C4-C5-N7-N8 4°; N10-C11-O12-H26 178°; hydrogen bond O12-H···O6 1.89 Å	1.05
3	O1-C2-N3-C4 -1°; C2-N3-C4-C5 -169°; N3-C4-C5-O6 -1°; C4-C5-N7-N8 0°; N10-C11-O12-H26 180°; hydrogen bond O12-H···O6 1.90 Å	1.05
4	O1-C2-N3-C4 9°; C2-N3-C4-C5 77°; N3-C4-C5-O6 4°; C4-C5-N7-N8 -3°; N10-C11-O12-H26 1°	3.58
5	O1-C2-N3-C4 -174°; C2-N3-C4-C5 64°; N3-C4-C5-O6 20°; C4-C5-N7-N8 2°; N10-C11-O12-H26 179°; hydrogen bond O12-H···O6 1.87 Å	4.00

## O=C(NC[C@@H](Cc1cnsc1)NO)[C@H]1CSCO1

conformer	shape	energy above the lowest (kcal/mol)
1	O1-C2-N3-C4 -3°; C2-N3-C4-C5 -103°; N3-C4-C5-C6 72°; C4-C5-C6-C7 72°; C5-C6-C7-C8 88°; hydrogen bond N3-H···O18 2.11 Å	0.00
2	O1-C2-N3-C4 0°; C2-N3-C4-C5 -88°; N3-C4-C5-C6 -68°; C4-C5-C6-C7 67°; C5-C6-C7-C8 71°; hydrogen bond O13-H···O1 1.87 Å	0.29
3	O1-C2-N3-C4 -6°; C2-N3-C4-C5 -75°; N3-C4-C5-C6 170°; C4-C5-C6-C7 -179°; C5-C6-C7-C8 -89°	1.45
4	O1-C2-N3-C4 -2°; C2-N3-C4-C5 114°; N3-C4-C5-C6 -74°; C4-C5-C6-C7 71°; C5-C6-C7-C8 73°	1.47
5	O1-C2-N3-C4 -4°; C2-N3-C4-C5 81°; N3-C4-C5-C6 151°; C4-C5-C6-C7 49°; C5-C6-C7-C8 64°; hydrogen bond N12-H···O1 2.05 Å	3.14